Reaction energies (computed, gas phase, 298.15 K, ±3 kJ/mol):

reaction,type,heat of reaction (kJ/mol),ΔG (kJ/mol)
O=[N+]([O-])NC1CCCO1 + chlorine (ClCl) ⇌ O=[N+]([O-])NC1(Cl)CCCO1 + hydrogen chloride (Cl),chlorination of a saturated carbon,-128,-126
O=[N+]([O-])NC1CCCO1 + chlorine (ClCl) ⇌ O=[N+]([O-])NC1OCCC1Cl + hydrogen chloride (Cl),chlorination of a saturated carbon,-121,-118
O=[N+]([O-])OC1CC(C2CC2)CO1 + chlorine (ClCl) ⇌ O=[N+]([O-])OC1(Cl)CC(C2CC2)CO1 + hydrogen chloride (Cl),chlorination of a saturated carbon,-109,-103
O=[N+]([O-])OC1CC(C2CC2)CO1 + hydrogen ([H][H]) ⇌ CCCC1COC(O[N+](=O)[O-])C1,opening of the three-membered ring with hydrogen,-151,-118
O=[N+]([O-])OC1CC(C2CC2)CO1 + water (O) ⇌ OC1CC(C2CC2)CO1 + nitric acid (O[N+](=O)[O-]),hydrolysis of the nitrate,15,9
O=[N+]([O-])OC1CC(C2CC2)CO1 + hydrogen ([H][H]) ⇌ CC(C)C1COC(O[N+](=O)[O-])C1,opening of the three-membered ring with hydrogen,-158,-123
O=[N+]([O-])OC1CC(CO)CO1 + chlorine (ClCl) ⇌ O=[N+]([O-])OC1CC(CO)C(Cl)O1 + hydrogen chloride (Cl),chlorination of a saturated carbon,-134,-131
O=[N+]([O-])OC1CC(CO)CO1 + methane (C) ⇌ CC1COC(O[N+](=O)[O-])C1 + methanol (CO),exchange of groups with methane,22,14
O=[N+]([O-])OC1CC(CO)CO1 ⇌ O=CC1COC(O[N+](=O)[O-])C1 + hydrogen ([H][H]),loss of hydrogen from the alcohol,75,39
O=[N+]([O-])OC1CC(CO)CO1 + water (O) ⇌ OCC1COC(O)C1 + nitric acid (O[N+](=O)[O-]),hydrolysis of the nitrate,8,6
O=[N+]([O-])OC1CC(Cc2ccccc2)CO1 + methane (C) ⇌ CC1COC(O[N+](=O)[O-])C1 + toluene (Cc1ccccc1),exchange of groups with methane,13,-1
O=[N+]([O-])OC1CC(Cc2ccccc2)CO1 + water (O) ⇌ OC1CC(Cc2ccccc2)CO1 + nitric acid (O[N+](=O)[O-]),hydrolysis of the nitrate,15,10
O=[N+]([O-])OC1CC(Cc2ccccc2)CO1 + chlorine (ClCl) ⇌ O=[N+]([O-])OC1CC(Cc2ccccc2)C(Cl)O1 + hydrogen chloride (Cl),chlorination of a saturated carbon,-138,-133
O=[N+]([O-])OC1CC(Cc2ccccc2)CO1 + nitric acid (O[N+](=O)[O-]) ⇌ O=[N+]([O-])OC1CC(Cc2cccc([N+](=O)[O-])c2)CO1 + water (O),nitration of the aromatic ring with nitric acid,-128,-119